Bond dissociation enthalpies (computed, gas phase, 298.15 K, some bonds left out, machine-learned potential, ±0.02 eV)

**COB(O)c1nn[nH]c1NN**

| bond | radicals formed | bond dissociation enthalpy (eV) |
| --- | --- | --- |
| B-O | CO[B]c1nn[nH]c1NN + hydroxyl radical, [OH] | 6.507 |
| B-O | methoxy radical, C[O] + NNc1[nH]nnc1[B]O | 6.009 |
| C-B | CO[B]O + NNc1[c]nn[nH]1 | 5.787 |
| O-H | COB([O])c1nn[nH]c1NN + hydrogen atom, [H] | 5.116 |
| C-O | methyl radical, [CH3] + NNc1[nH]nnc1B([O])O | 4.049 |
| C-N | COB(O)c1[c][nH]nn1 + [NH]N | 4.039 |
| N-H | COB(O)C1=C(NN)[N]N=N1 + hydrogen atom, [H] | 3.768 |
| N-H | COB(O)c1nn[nH]c1N[NH] + hydrogen atom, [H] | 3.471 |
| N-H | COB(O)c1nn[nH]c1[N]N + hydrogen atom, [H] | 3.443 |
| N-N | COB(O)c1nn[nH]c1[NH] + amino radical, [NH2] | 2.201 |

**COB(O)c1nnc(O)o1**

| bond | radicals formed | bond dissociation enthalpy (eV) |
| --- | --- | --- |
| B-O | CO[B]c1nnc(O)o1 + hydroxyl radical, [OH] | 6.571 |
| B-O | methoxy radical, C[O] + O[B]c1nnc(O)o1 | 6.096 |
| C-B | CO[B]O + Oc1nn[c]o1 | 5.722 |
| C-O | COB(O)c1nn[c]o1 + hydroxyl radical, [OH] | 5.334 |
| O-H | COB([O])c1nnc(O)o1 + hydrogen atom, [H] | 5.232 |
| C-H | [CH2]OB(O)c1nnc(O)o1 + hydrogen atom, [H] | 4.250 |
| C-O | methyl radical, [CH3] + [O]B(O)c1nnc(O)o1 | 4.096 |
| O-H | COB(O)c1nnc([O])o1 + hydrogen atom, [H] | 3.667 |

**COB(O)c1nnc[nH]1**

| bond | radicals formed | bond dissociation enthalpy (eV) |
| --- | --- | --- |
| B-O | CO[B]c1nnc[nH]1 + hydroxyl radical, [OH] | 6.618 |
| B-O | methoxy radical, C[O] + O[B]c1nnc[nH]1 | 6.109 |
| C-B | CO[B]O + [c]1nnc[nH]1 | 5.714 |
| O-H | COB([O])c1nnc[nH]1 + hydrogen atom, [H] | 5.247 |
| C-H | COB(O)c1nn[c][nH]1 + hydrogen atom, [H] | 5.158 |
| N-H | COB(O)C1=NN=C[N]1 + hydrogen atom, [H] | 4.700 |
| C-H | [CH2]OB(O)c1nnc[nH]1 + hydrogen atom, [H] | 4.249 |
| C-O | methyl radical, [CH3] + [O]B(O)c1nnc[nH]1 | 4.091 |

**COB(O)c1nnns1**

| bond | radicals formed | bond dissociation enthalpy (eV) |
| --- | --- | --- |
| B-O | CO[B]c1nnns1 + hydroxyl radical, [OH] | 6.605 |
| B-O | methoxy radical, C[O] + O[B]c1nnns1 | 6.156 |
| C-B | CO[B]O + [c]1nnns1 | 5.529 |
| O-H | COB([O])c1nnns1 + hydrogen atom, [H] | 5.230 |
| C-O | methyl radical, [CH3] + [O]B(O)c1nnns1 | 4.129 |

**COB(O)n1cc(B(O)O)nn1**

| bond | radicals formed | bond dissociation enthalpy (eV) |
| --- | --- | --- |
| B-O | CO[B]n1cc(B(O)O)nn1 + hydroxyl radical, [OH] | 6.656 |
| B-O | COB(O)n1cc([B]O)nn1 + hydroxyl radical, [OH] | 6.623 |
| B-O | methoxy radical, C[O] + O[B]n1cc(B(O)O)nn1 | 6.111 |
| B-N | CO[B]O + OB(O)C1=C[N]N=N1 | 5.847 |
| C-B | COB(O)n1c[c]nn1 + O[B]O | 5.638 |
| O-H | COB([O])n1cc(B(O)O)nn1 + hydrogen atom, [H] | 5.345 |
| C-H | COB(O)n1[c]c(B(O)O)nn1 + hydrogen atom, [H] | 5.292 |
| O-H | COB(O)n1cc(B([O])O)nn1 + hydrogen atom, [H] | 5.189 |
| C-H | [CH2]OB(O)n1cc(B(O)O)nn1 + hydrogen atom, [H] | 4.272 |
| C-O | methyl radical, [CH3] + [O]B(O)n1cc(B(O)O)nn1 | 4.220 |

**COC#CC1CCCN1**

| bond | radicals formed | bond dissociation enthalpy (eV) |
| --- | --- | --- |
| C-O | methoxy radical, C[O] + [C]#CC1CCCN1 | 4.800 |
| C-C | [C]#COC + [CH]1CCCN1 | 4.639 |
| C-H | [CH2]OC#CC1CCCN1 + hydrogen atom, [H] | 4.315 |
| C-H | COC#CC1[CH]CCN1 + hydrogen atom, [H] | 4.272 |
| C-H | COC#CC1C[CH]CN1 + hydrogen atom, [H] | 4.227 |
| N-H | COC#CC1CCC[N]1 + hydrogen atom, [H] | 4.065 |
| C-H | COC#CC1CC[CH]N1 + hydrogen atom, [H] | 3.951 |
| C-H | COC#C[C]1CCCN1 + hydrogen atom, [H] | 3.416 |
| C-O | methyl radical, [CH3] + [O]C#CC1CCCN1 | 2.093 |